Acidities (computed, gas phase, 298.15 K, machine-learned potential, ±0.5 kcal/mol)

NNC1CCCSCC1:

| ion formed | atom | deprotonation enthalpy (kcal/mol) |
| --- | --- | --- |
| N[N-]C1CCCSCC1 | N | 383.9 |
| [NH-]NC1CCCSCC1 | N | 389.3 |

NNC1CCNC1C(=O)c1cnc(Br)o1:

| ion formed | atom | deprotonation enthalpy (kcal/mol) |
| --- | --- | --- |
| NNC1CCN[C-]1C(=O)c1cnc(Br)o1 | C | 345.7 |
| NNC1CC[N-]C1C(=O)c1cnc(Br)o1 | N | 364.8 |

NNC1CCOC1:

| ion formed | atom | deprotonation enthalpy (kcal/mol) |
| --- | --- | --- |
| N[N-]C1CCOC1 | N | 384.6 |
| [NH-]NC1CCOC1 | N | 388.4 |

NNC1CCOCC1:

| ion formed | atom | deprotonation enthalpy (kcal/mol) |
| --- | --- | --- |
| N[N-]C1CCOCC1 | N | 387.4 |
| [NH-]NC1CCOCC1 | N | 389.7 |

NNC1CCSC1NO:

| ion formed | atom | deprotonation enthalpy (kcal/mol) |
| --- | --- | --- |
| NNC1CCSC1N[O-] | O | 362.9 |
| N[N-]C1CCSC1NO | N | 370.3 |